**Bonds broken and formed (computed, isolated molecules, 298.15 K, bond dissociation enthalpies in kJ/mol, from a machine-learned potential, ±1.6 kJ/mol)**

C#C + CCl -> C#CC + Cl; broken C-H in C#C 557.2, C-Cl in CCl 349.7; formed C-C in C#CC 528.0, H-Cl in Cl 431.1; ΔH 906.9 - 959.1 = -52.2 kJ/mol